Calculated positions (nm), a molecule relaxed and distorted. Atoms in the order of the SMILES, hydrogens last

CC#C/C=C/CC(=O)OC

Relaxed:
atom x y z
C1 -0.1778 0.4657 0.0934
C2 -0.1402 0.3383 0.0331
C3 -0.1080 0.2326 -0.0157
C4 -0.0731 0.1076 -0.0748
C5 0.0347 0.0365 -0.0397
C6 0.0700 -0.0937 -0.1036
C7 0.0979 -0.2020 -0.0022
O8 0.1215 -0.1843 0.1144
O9 0.0960 -0.3231 -0.0601
C10 0.1266 -0.4314 0.0285
H11 -0.1422 0.4715 0.1960
H12 -0.1350 0.5488 0.0378
H13 -0.2860 0.4774 0.0941
H14 -0.1393 0.0699 -0.1521
H15 0.1002 0.0728 0.0383
H16 0.1613 -0.0839 -0.1631
H17 -0.0079 -0.1277 -0.1717
H18 0.1229 -0.5209 -0.0325
H19 0.0533 -0.4363 0.1086
H20 0.2254 -0.4182 0.0716

27.0 kJ/mol higher:
atom x y z
C1 -0.1793 0.4663 0.0907
C2 -0.1397 0.3378 0.0351
C3 -0.1110 0.2308 -0.0189
C4 -0.0749 0.1043 -0.0749
C5 0.0339 0.0359 -0.0414
C6 0.0685 -0.0900 -0.1041
C7 0.0987 -0.2020 -0.0035
O8 0.1241 -0.1844 0.1124
O9 0.0961 -0.3226 -0.0574
C10 0.1290 -0.4337 0.0293
H11 -0.1421 0.4743 0.1962
H12 -0.1330 0.5513 0.0407
H13 -0.2838 0.4773 0.0934
H14 -0.1381 0.0656 -0.1521
H15 0.0992 0.0727 0.0356
H16 0.1639 -0.0891 -0.1603
H17 -0.0096 -0.1256 -0.1709
H18 0.1213 -0.5247 -0.0341
H19 0.0504 -0.4311 0.1108
H20 0.2262 -0.4188 0.0708